**Bond strengths, computed (isolated molecules, 298.15 K, from a machine-learned potential, ±2 kJ/mol)**

cyanocyclopentane (N#CC1CCCC1):

| bond | radicals formed | bond dissociation enthalpy (kJ/mol) |
| --- | --- | --- |
| C-C | [C]#N + [CH]1CCCC1 | 493 |
| C-H | N#C[C]1CCCC1 + hydrogen atom ([H]) | 367 |
| C-H | N#CC1[CH]CCC1 + hydrogen atom ([H]) | 408 |
| C-H | N#CC1C[CH]CC1 + hydrogen atom ([H]) | 404 |

C[Si](C)(C)CC(=O)OC(F)(F)F:

| bond | radicals formed | bond dissociation enthalpy (kJ/mol) |
| --- | --- | --- |
| C-Si | methyl radical ([CH3]) + C[Si](C)CC(=O)OC(F)(F)F | 395 |
| C-Si | C[Si](C)C + [CH2]C(=O)OC(F)(F)F | 382 |
| C-C | [CH2][Si](C)(C)C + O=[C]OC(F)(F)F | 402 |
| C-O | C[Si](C)(C)C[C]=O + [O]C(F)(F)F | 435 |
| C-O | C[Si](C)(C)CC([O])=O + F[C](F)F | 413 |
| C-F | C[Si](C)(C)CC(=O)O[C](F)F + fluorine atom ([F]) | 532 |
| C-H | [CH2][Si](C)(C)CC(=O)OC(F)(F)F + hydrogen atom ([H]) | 424 |
| C-H | C[Si](C)(C)[CH]C(=O)OC(F)(F)F + hydrogen atom ([H]) | 406 |

OCc1cccc(OCC2CC2)c1:

| bond | radicals formed | bond dissociation enthalpy (kJ/mol) |
| --- | --- | --- |
| C-O | hydroxyl radical ([OH]) + [CH2]c1cccc(OCC2CC2)c1 | 344 |
| C-C | [CH2]O + [c]1cccc(OCC2CC2)c1 | 415 |
| C-O | OCc1c[c]ccc1 + [O]CC1CC1 | 426 |
| C-O | [O]c1cccc(CO)c1 + [CH2]C1CC1 | 271 |
| C-C | [CH2]Oc1cccc(CO)c1 + [CH]1CC1 | 407 |
| O-H | [O]Cc1cccc(OCC2CC2)c1 + hydrogen atom ([H]) | 439 |
| C-H | O[CH]c1cccc(OCC2CC2)c1 + hydrogen atom ([H]) | 351 |
| C-H | OCc1[c]ccc(OCC2CC2)c1 + hydrogen atom ([H]) | 476 |
| C-H | OCc1c[c]cc(OCC2CC2)c1 + hydrogen atom ([H]) | 471 |
| C-H | OCc1cc[c]c(OCC2CC2)c1 + hydrogen atom ([H]) | 473 |
| C-H | OCc1cccc(O[CH]C2CC2)c1 + hydrogen atom ([H]) | 399 |
| C-H | OCc1cccc(OC[C]2CC2)c1 + hydrogen atom ([H]) | 451 |
| C-H | OCc1cccc(OCC2[CH]C2)c1 + hydrogen atom ([H]) | 457 |
| C-H | OCc1[c]c(OCC2CC2)ccc1 + hydrogen atom ([H]) | 474 |

COC(=O)c1cc(NC(C)=O)n[nH]1:

| bond | radicals formed | bond dissociation enthalpy (kJ/mol) |
| --- | --- | --- |
| C-O | methyl radical ([CH3]) + CC(=O)Nc1cc(C([O])=O)[nH]n1 | 379 |
| C-O | methoxy radical (C[O]) + CC(=O)Nc1cc([C]=O)[nH]n1 | 427 |
| C-C | CO[C]=O + CC(=O)Nc1c[c][nH]n1 | 482 |
| C-N | COC(=O)c1c[c]n[nH]1 + CC([NH])=O | 490 |
| C-N | COC(=O)c1cc([NH])n[nH]1 + acetyl radical (C[C]=O) | 356 |
| C-C | COC(=O)c1cc(N[C]=O)n[nH]1 + methyl radical ([CH3]) | 373 |
| C-H | [CH2]OC(=O)c1cc(NC(C)=O)n[nH]1 + hydrogen atom ([H]) | 416 |
| C-H | COC(=O)c1[c]c(NC(C)=O)n[nH]1 + hydrogen atom ([H]) | 513 |
| N-H | COC(=O)c1cc([N]C(C)=O)n[nH]1 + hydrogen atom ([H]) | 417 |
| C-H | [CH2]C(=O)Nc1cc(C(=O)OC)[nH]n1 + hydrogen atom ([H]) | 410 |
| N-H | COC(=O)C1=CC(NC(C)=O)=N[N]1 + hydrogen atom ([H]) | 425 |